Geometry and vibrations of C#Cc1cnc(C#Cc2ccc(F)cc2S(C)(=O)=O)c(F)n1, C15H8F2N2O2S, computed (isolated molecules, Å, at the energy minimum)

30
C#Cc1cnc(C#Cc2ccc(F)cc2S(C)(=O)=O)c(F)n1
C 5.3449 -3.7091 -3.4165
C 4.4253 -3.1801 -2.8436
C 3.3110 -2.5925 -2.1709
C 2.1060 -3.2853 -2.0456
N 1.0492 -2.7670 -1.4259
C 1.1806 -1.5373 -0.9217
C 0.0846 -0.9204 -0.2594
C -0.8238 -0.3295 0.2778
C -1.9071 0.3238 0.9322
C -2.8856 -0.4528 1.5640
C -3.9552 0.1389 2.2185
C -4.0386 1.5195 2.2413
F -5.0682 2.0936 2.8702
C -3.0941 2.3277 1.6345
C -2.0315 1.7226 0.9785
S -0.8789 2.8010 0.1533
C 0.6141 2.5952 1.0677
O -1.3451 4.1391 0.3658
O -0.6762 2.3076 -1.1734
C 2.4101 -0.8701 -1.0566
F 2.5341 0.3407 -0.5290
N 3.4552 -1.3583 -1.6549
H 6.1632 -4.1617 -3.9197
H 2.0023 -4.2795 -2.4556
H -2.7967 -1.5286 1.5308
H -4.7164 -0.4527 2.7038
H -3.1811 3.4037 1.6536
H 0.4440 2.9183 2.0907
H 0.9290 1.5575 1.0122
H 1.3447 3.2358 0.5776

Harmonic vibrations (cm^-1): 17, 22, 32, 64, 74, 88, 113, 140, 149, 161, 190, 202, 214, 258, 263, 290, 315, 342, 365, 378, 422, 427, 453, 464, 474, 481, 503, 526, 534, 552, 582, 604, 625, 649, 654, 677, 682, 694, 708, 729, 781, 798, 835, 850, 921, 927, 938, 977, 979, 982, 1010, 1070, 1141, 1148, 1188, 1207, 1218, 1246, 1284, 1295, 1302, 1346, 1353, 1382, 1422, 1432, 1457, 1463, 1485, 1529, 1556, 1611, 1616, 1647, 2174, 2287, 3061, 3165, 3184, 3206, 3207, 3224, 3224, 3460
Zero-point energy: 123.9 kcal/mol
Entropy at 298.15 K (vibrations below 60 cm^-1 counted as 60): 600.7 J/(mol K)
Rotational constants (GHz): 0.641, 0.118, 0.103